# Vibrations, calculated (isolated molecules, harmonic)

## O=C/C=C\[C@H]1CO1, C5H6O2

Frequencies (harmonic, cm-1): 65, 111, 179, 273, 309, 443, 480, 748, 787, 847, 894, 926, 968, 1012, 1024, 1093, 1130, 1160, 1175, 1254, 1269, 1358, 1432, 1464, 1526, 1668, 1750, 2950, 3111, 3161, 3186, 3204, 3214
Zero-point energy: 2.738 eV
Entropy at 298.15 K (vibrations below 60 cm^-1 counted as 60): 347.7 J/(mol K)
Rotational constants (GHz): 6.315, 1.616, 1.403

## O=C/C=C/CC(=O)O, C5H6O3

Frequencies (harmonic, cm-1): 40, 50, 120, 153, 230, 320, 349, 494, 521, 572, 643, 663, 794, 896, 957, 1004, 1023, 1104, 1148, 1164, 1210, 1277, 1313, 1328, 1408, 1431, 1456, 1702, 1755, 1823, 2933, 3040, 3112, 3166, 3182, 3770
Zero-point energy: 2.861 eV
Entropy at 298.15 K (vibrations below 60 cm^-1 counted as 60): 382.4 J/(mol K)
Rotational constants (GHz): 7.806, 0.741, 0.698

## O=C/C=C/CCO, C5H8O2

Frequencies (harmonic, cm-1): 50, 126, 141, 170, 252, 302, 372, 435, 489, 565, 810, 879, 926, 1002, 1010, 1026, 1087, 1112, 1161, 1204, 1219, 1299, 1323, 1359, 1385, 1420, 1427, 1482, 1519, 1691, 1753, 2921, 3010, 3044, 3103, 3116, 3126, 3182, 3821
Zero-point energy: 3.367 eV
Entropy at 298.15 K (vibrations below 60 cm^-1 counted as 60): 368.1 J/(mol K)
Rotational constants (GHz): 6.659, 1.111, 1.013

## O=C/C=C\CCO, C5H8O2

Frequencies (harmonic, cm-1): 118, 128, 155, 213, 266, 365, 433, 486, 517, 721, 806, 858, 913, 953, 1009, 1029, 1035, 1105, 1118, 1199, 1269, 1275, 1356, 1386, 1424, 1446, 1460, 1493, 1528, 1666, 1738, 2964, 3012, 3052, 3073, 3110, 3152, 3180, 3748
Zero-point energy: 3.395 eV
Entropy at 298.15 K (vibrations below 60 cm^-1 counted as 60): 353.0 J/(mol K)
Rotational constants (GHz): 3.905, 2.183, 1.670

## O=C/C=C/Cc1ccccc1, C10H10O

Frequencies (harmonic, cm-1): 26, 59, 89, 145, 182, 268, 278, 335, 410, 461, 498, 547, 629, 649, 711, 766, 769, 824, 859, 932, 952, 988, 1006, 1007, 1008, 1022, 1024, 1051, 1101, 1148, 1173, 1200, 1205, 1233, 1247, 1328, 1334, 1363, 1373, 1421, 1473, 1489, 1536, 1634, 1656, 1689, 1752, 2916, 3028, 3064, 3130, 3172, 3173, 3188, 3191, 3198, 3209
Zero-point energy: 4.657 eV
Entropy at 298.15 K (vibrations below 60 cm^-1 counted as 60): 416.9 J/(mol K)
Rotational constants (GHz): 2.007, 0.584, 0.539

## O=C/C=C\Cc1ccccc1, C10H10O

Frequencies (harmonic, cm-1): 21, 26, 116, 131, 189, 251, 331, 372, 410, 428, 503, 566, 628, 628, 709, 752, 759, 849, 859, 926, 934, 987, 989, 1007, 1009, 1020, 1027, 1050, 1098, 1131, 1174, 1200, 1212, 1225, 1262, 1311, 1337, 1365, 1395, 1450, 1485, 1492, 1533, 1634, 1653, 1677, 1739, 2961, 3052, 3110, 3150, 3171, 3173, 3188, 3188, 3198, 3209
Zero-point energy: 4.665 eV
Entropy at 298.15 K (vibrations below 60 cm^-1 counted as 60): 413.8 J/(mol K)
Rotational constants (GHz): 2.986, 0.509, 0.459